Calculated positions (Å), relaxed molecules. Atoms in the order of the SMILES, hydrogens last

Positions:
C1 -1.326 2.363 -1.329
C2 -0.688 1.195 -1.310
C3 -0.086 0.597 -0.069
O4 -0.650 -0.667 0.225
C5 -1.999 -0.571 0.649
C6 -2.437 -1.946 1.024
C7 -3.641 -2.287 1.506
C8 -4.717 -1.313 1.734
O9 -4.619 -0.125 1.497
C10 1.404 0.421 -0.238
C11 2.223 1.550 -0.223
C12 3.592 1.434 -0.401
C13 4.154 0.171 -0.604
C14 5.571 0.041 -0.792
N15 6.714 -0.063 -0.944
C16 3.342 -0.961 -0.627
C17 1.970 -0.834 -0.442
H18 -1.455 2.944 -0.425
H19 -1.736 2.769 -2.243
H20 -0.568 0.610 -2.215
H21 -0.267 1.279 0.772
H22 -2.637 -0.160 -0.139
H23 -2.086 0.111 1.502
H24 -1.687 -2.715 0.885
H25 -3.851 -3.319 1.751
H26 -5.655 -1.719 2.146
H27 1.784 2.528 -0.073
H28 4.227 2.307 -0.382
H29 3.786 -1.934 -0.786
H30 1.337 -1.707 -0.449

SMILES: C=C[C@@H](OC/C=C\C=O)c1ccc(C#N)cc1


Positions:
C1 0.070 2.365 -0.493
N2 -0.972 1.371 -0.689
C3 -2.266 1.828 -0.199
C4 -0.686 0.076 -0.260
O5 -0.106 -0.154 1.080
C6 0.662 -0.445 -0.074
S7 0.938 -2.180 -0.371
C8 1.774 -2.668 1.102
O9 -0.330 -2.844 -0.402
O10 1.839 -2.271 -1.482
H11 0.326 2.504 0.563
H12 -0.285 3.312 -0.891
H13 0.963 2.087 -1.047
H14 -2.551 2.731 -0.734
H15 -2.248 2.045 0.875
H16 -3.016 1.063 -0.387
H17 -1.463 -0.644 -0.475
H18 1.553 0.148 -0.242
H19 1.132 -2.446 1.949
H20 1.941 -3.739 1.013
H21 2.722 -2.139 1.164

SMILES: CN(C)[C@@H]1O[C@H]1S(C)(=O)=O


Positions:
N1 1.086 -2.418 1.041
C2 -0.194 -1.764 0.768
C3 0.005 -0.285 0.699
C4 -0.330 0.465 -0.360
C5 -0.126 1.902 -0.411
C6 -0.466 2.634 -1.474
Br7 -0.201 4.492 -1.548
H8 0.959 -3.415 1.154
H9 1.716 -2.284 0.262
H10 -0.684 -2.106 -0.150
H11 -0.860 -1.998 1.601
H12 0.468 0.178 1.562
H13 -0.777 -0.006 -1.229
H14 0.320 2.381 0.452
H15 -0.915 2.225 -2.367

SMILES: NC/C=C/C=C/Br


Positions:
C1 1.392 1.209 -0.219
C2 0.257 0.763 0.646
O3 0.043 1.197 1.755
C4 -0.722 -0.282 0.067
O5 -1.629 -0.635 1.047
O6 -1.376 0.299 -1.045
C7 -0.009 -1.504 -0.473
F8 0.905 -1.946 0.465
H9 2.122 0.401 -0.278
H10 1.037 1.418 -1.226
H11 1.861 2.087 0.215
H12 -1.435 -0.062 1.805
H13 -2.226 0.605 -0.717
H14 -0.742 -2.287 -0.653
H15 0.522 -1.262 -1.391

SMILES: CC(=O)C(O)(O)CF


Positions:
O1 -2.240 2.689 -3.174
N2 -2.488 2.769 -1.980
O3 -3.343 3.495 -1.493
C4 -1.703 1.936 -1.064
C5 -0.718 1.109 -1.588
C6 0.024 0.327 -0.719
C7 -0.215 0.371 0.660
C8 0.565 -0.442 1.604
C9 1.563 -1.222 1.260
C10 2.542 -2.009 0.902
C11 2.326 -3.442 0.533
F12 2.723 -3.645 -0.782
C13 -1.216 1.211 1.151
C14 -1.968 2.001 0.293
H15 -0.550 1.090 -2.653
H16 0.794 -0.325 -1.106
H17 0.292 -0.375 2.652
H18 3.557 -1.630 0.859
H19 2.927 -4.104 1.155
H20 1.275 -3.712 0.615
H21 -1.407 1.248 2.215
H22 -2.743 2.657 0.656

SMILES: O=[N+]([O-])c1ccc(C=C=CCF)cc1


Positions:
C1 -2.854 -1.722 -0.106
C2 -1.447 -1.438 -0.377
C3 -0.284 -1.233 -0.625
N4 1.010 -0.945 -0.869
C5 1.654 0.186 -0.412
S6 3.248 0.453 -0.783
N7 0.895 1.004 0.323
C8 1.394 2.244 0.875
H9 -3.491 -0.909 -0.449
H10 -3.154 -2.626 -0.632
H11 -3.030 -1.878 0.956
H12 1.576 -1.560 -1.426
H13 -0.067 0.744 0.475
H14 1.725 2.911 0.082
H15 2.238 2.056 1.535
H16 0.588 2.711 1.434

SMILES: CC#CNC(=S)NC


Positions:
C1 1.625 0.124 1.423
C2 0.304 -0.621 1.512
C3 -0.585 -0.478 0.317
C4 -0.320 0.237 -0.783
C5 -1.262 0.311 -1.892
N6 -0.999 0.998 -2.936
H7 2.211 -0.028 2.327
H8 2.216 -0.221 0.576
H9 1.463 1.195 1.303
H10 -0.253 -0.287 2.392
H11 0.487 -1.687 1.676
H12 -1.531 -1.010 0.362
H13 0.601 0.791 -0.903
H14 -2.191 -0.254 -1.769
H15 -1.765 0.934 -3.603

SMILES: CC/C=C/C=N


Positions:
C1 -0.839 0.025 -2.166
O2 0.345 -0.171 -1.426
C3 0.512 -1.527 -1.093
C4 1.649 -1.703 -0.108
O5 2.185 -2.786 -0.003
C6 2.164 -0.562 0.702
C7 1.460 0.391 1.319
C8 -0.019 0.467 1.320
O9 -0.774 -0.473 1.277
O10 -0.420 1.741 1.420
C11 -1.842 1.913 1.435
H12 -1.713 -0.281 -1.582
H13 -0.905 1.085 -2.394
H14 -0.822 -0.544 -3.100
H15 -0.392 -1.933 -0.628
H16 0.754 -2.128 -1.974
H17 3.240 -0.574 0.815
H18 1.972 1.163 1.876
H19 -2.278 1.376 2.273
H20 -2.005 2.979 1.530
H21 -2.274 1.539 0.509

SMILES: COCC(=O)/C=C\C(=O)OC